## Electron affinities of radicals (computed, isolated molecules, 298.15 K, ±2 kJ/mol)

radical,anion,electron affinity (kJ/mol)
CC(C)c1cc(Cl)cc(C[NH])c1,CC(C)c1cc(Cl)cc(C[NH-])c1,113
CS(=O)(=O)OCC[NH],CS(=O)(=O)OCC[NH-],161
CC#Cc1ccc([NH])cc1,CC#Cc1ccc([NH-])cc1,176
[CH2]S(=O)(=O)OCCN,[CH2-]S(=O)(=O)OCCN,241